## Computed reaction enthalpies from bond strengths (isolated molecules, 298.15 K, bond dissociation enthalpies in kJ/mol, machine-learned potential, ±2 kJ/mol)

CCOC(=O)NCC(F)(F)F + C -> CCOC + O=CNCC(F)(F)F; broken O-C in CCOC(=O)NCC(F)(F)F 422.2, C-H in C 438.0; formed O-C in CCOC 350.4, C-H in O=CNCC(F)(F)F 398.2; ΔH 860.2 - 748.6 = 111.6 kJ/mol

CCOC(=O)NCCO + C -> CCNC(=O)OCC + CO; broken C-C in CCOC(=O)NCCO 344.4, C-H in C 438.0; formed C-C in CCNC(=O)OCC 351.4, C-H in CO 401.6; ΔH 782.4 - 753.0 = 29.4 kJ/mol